**Calculated conformers (gas phase, atoms numbered as in the SMILES, hydrogens last, from a machine-learned potential, ±0.4 kJ/mol)**

**Nc1ccc(/C=C\C=O)cc1**

conformer: shape | relative energy (kJ/mol)
1: H12-N1-C2-C3 -24°; C4-C5-C6-C7 1°; C6-C7-C8-O9 -2° | 0.0
2: H12-N1-C2-C3 -157°; C4-C5-C6-C7 -91°; C6-C7-C8-O9 -180° | 3.2

**Nc1ccc(/C=C/CC(=O)O)cc1**

1: H14-N1-C2-C3 157°; C4-C5-C6-C7 -7°; C6-C7-C8-C9 -130°; C7-C8-C9-O10 -17°; C8-C9-O11-H22 178° | 0.0
2: H14-N1-C2-C3 156°; C4-C5-C6-C7 -178°; C6-C7-C8-C9 116°; C7-C8-C9-O10 -122°; C8-C9-O11-H22 -179° | 1.0
3: H14-N1-C2-C3 -27°; C4-C5-C6-C7 10°; C6-C7-C8-C9 -115°; C7-C8-C9-O10 121°; C8-C9-O11-H22 179° | 1.1
4: H14-N1-C2-C3 -156°; C4-C5-C6-C7 174°; C6-C7-C8-C9 115°; C7-C8-C9-O10 82°; C8-C9-O11-H22 177° | 2.0